**Bond strengths of COC1C=C(C2CO2)C1 (computed, gas phase, 298.15 K, ±0.5 kcal/mol)**

| bond | radicals formed | bond dissociation enthalpy (kcal/mol) |
| --- | --- | --- |
| C-H | COC1[C]=C(C2CO2)C1 + [H] | 112.4 |
| C-C | COC1C=[C]C1 + [CH]1CO1 | 110.3 |
| C-H | COC1C=C(C2[CH]O2)C1 + [H] | 103.9 |
| C-H | [CH2]OC1C=C(C2CO2)C1 + [H] | 97.1 |
| C-H | COC1C=C([C]2CO2)C1 + [H] | 94.3 |
| C-H | COC1[CH]C(C2CO2)=C1 + [H] | 92.9 |
| C-H | CO[C]1C=C(C2CO2)C1 + [H] | 87.5 |
| C-O | [CH3] + [O]C1C=C(C2CO2)C1 | 82.9 |
| C-O | C[O] + [CH]1C=C(C2CO2)C1 | 77.7 |